**Effects of one substituent, calculated (gas phase, 298.15 K, from a machine-learned potential, ±0.5 kcal/mol)**

**Bond dissociation enthalpy**

substituent: molecule | product | bond dissociation enthalpy (kcal/mol)
- aminomethyl: NCCNC(=O)c1cccc(-c2ccccc2)c1 | NCCNC(=O)c1c[c]cc(-c2ccccc2)c1 + [H] | 112.7
- methyl: CCNC(=O)c1cccc(-c2ccccc2)c1 | CCNC(=O)c1c[c]cc(-c2ccccc2)c1 + [H] | 112.7
- H: CNC(=O)c1cccc(-c2ccccc2)c1 | CNC(=O)c1c[c]cc(-c2ccccc2)c1 + [H] | 112.7
- formyl: O=CCNC(=O)c1cccc(-c2ccccc2)c1 | O=CCNC(=O)c1c[c]cc(-c2ccccc2)c1 + [H] | 112.8
- methoxy: COCNC(=O)c1cccc(-c2ccccc2)c1 | COCNC(=O)c1c[c]cc(-c2ccccc2)c1 + [H] | 112.8
- fluoro: O=C(NCF)c1cccc(-c2ccccc2)c1 | O=C(NCF)c1c[c]cc(-c2ccccc2)c1 + [H] | 112.9
- chloro: O=C(NCCl)c1cccc(-c2ccccc2)c1 | O=C(NCCl)c1c[c]cc(-c2ccccc2)c1 + [H] | 112.9
- bromo: O=C(NCBr)c1cccc(-c2ccccc2)c1 | O=C(NCBr)c1c[c]cc(-c2ccccc2)c1 + [H] | 113.0

**Deprotonation enthalpy**

substituent: molecule | product | deprotonation enthalpy (kcal/mol)
- cyano: N#CCOC(=O)C(N)C#N | N#CCOC(=O)C([NH-])C#N | 360.7
- formyl: N#CC(N)C(=O)OCC=O | N#CC([NH-])C(=O)OCC=O | 364.1
- acetamido: CC(=O)NCOC(=O)C(N)C#N | CC(=O)NCOC(=O)C([NH-])C#N | 365.0
- ethynyl: C#CCOC(=O)C(N)C#N | C#CCOC(=O)C([NH-])C#N | 367.3
- methylthio: CSCOC(=O)C(N)C#N | CSCOC(=O)C([NH-])C#N | 368.4
- dimethylamino: CN(C)COC(=O)C(N)C#N | CN(C)COC(=O)C([NH-])C#N | 369.5
- amino: N#CC(N)C(=O)OCN | N#CC([NH-])C(=O)OCN | 370.0
- methyl: CCOC(=O)C(N)C#N | CCOC(=O)C([NH-])C#N | 370.8

**Proton affinity**

substituent: molecule | product | proton affinity (kcal/mol)
- ethynyl: C#Cc1cccnc1OC | C#Cc1ccc[nH+]c1OC | 219.1
- methyl: COc1ncccc1C | COc1[nH+]cccc1C | 222.9
- H: COc1ccccn1 | COc1cccc[nH+]1 | 223.2
- dimethylphosphino: COc1ncccc1P(C)C | COc1[nH+]cccc1P(C)C | 223.4
- phenyl: COc1ncccc1-c1ccccc1 | COc1[nH+]cccc1-c1ccccc1 | 223.7
- aminomethyl: COc1ncccc1CN | COc1[nH+]cccc1CN | 224.0
- isopropyl: COc1ncccc1C(C)C | COc1[nH+]cccc1C(C)C | 224.3
- amino: COc1ncccc1N | COc1[nH+]cccc1N | 224.5